Isomers (computed, isolated molecules, 298.15 K, ±0.011 eV)

C11H16N2O3:

isomer,ΔH relative to the lowest isomer listed (eV)
N#C[C@H]1CC[C@H](C(=O)O[C@H]2CC[C@H]2NO)C1,0.123
N#C[C@H]1CC[C@@H](C(=O)O[C@H]2CC[C@H]2NO)C1,0.108
N#C[C@H]1CC[C@H](C(=O)O[C@@H]2CC[C@H]2NO)C1,0.000
N#C[C@H]1CC[C@H](C(=O)O[C@H]2CC[C@@H]2NO)C1,0.030

C7H15NSi:

isomer,ΔH relative to the lowest isomer listed (eV)
C[Si](C)(C)C=C=CCN,0.719
C[Si](C)(C)/C=C/C=C\N,0.000
CC(C)(C)/N=C/C=C/[SiH3],1.241

C11H9F3O:

isomer,ΔH relative to the lowest isomer listed (eV)
C/C(=C/C=O)c1ccc(C(F)(F)F)cc1,0.000
C/C(=C\C=O)c1ccc(C(F)(F)F)cc1,0.009